Computed conformers (gas phase, atoms numbered as in the SMILES, hydrogens last, from a machine-learned potential, ±0.004 eV)

CP(C)NC[Si](C)(C)c1ccc(C#N)c(S)c1S:

{"conformer": "1", "shape": "C1-P2-N4-C5 -61°; P2-N4-C5-Si6 136°; N4-C5-Si6-C7 53°; C5-Si6-C9-C10 107°; C12-C15-S16-H36 -6°", "delta_e_ev": 0.000}
{"conformer": "2", "shape": "C1-P2-N4-C5 107°; P2-N4-C5-Si6 53°; N4-C5-Si6-C7 141°; C5-Si6-C9-C10 -129°; C12-C15-S16-H36 173°", "delta_e_ev": 0.011}
{"conformer": "3", "shape": "C1-P2-N4-C5 37°; P2-N4-C5-Si6 -176°; N4-C5-Si6-C7 98°; C5-Si6-C9-C10 127°; C12-C15-S16-H36 -172°", "delta_e_ev": 0.044}
{"conformer": "4", "shape": "C1-P2-N4-C5 40°; P2-N4-C5-Si6 134°; N4-C5-Si6-C7 52°; C5-Si6-C9-C10 107°; C12-C15-S16-H36 151°", "delta_e_ev": 0.075}
{"conformer": "5", "shape": "C1-P2-N4-C5 -36°; P2-N4-C5-Si6 -166°; N4-C5-Si6-C7 71°; C5-Si6-C9-C10 122°; C12-C15-S16-H36 -152°", "delta_e_ev": 0.082}

CP(C)NCc1cc(OC(=O)c2nnc(S(N)(=O)=O)o2)ccc1Br:

{"conformer": "1", "shape": "C1-P2-N4-C5 -89°; P2-N4-C5-C6 -166°; N4-C5-C6-C7 98°; C7-C8-O9-C10 -129°; C8-O9-C10-O11 0°", "delta_e_ev": 0.000}
{"conformer": "2", "shape": "C1-P2-N4-C5 -36°; P2-N4-C5-C6 -166°; N4-C5-C6-C7 97°; C7-C8-O9-C10 -132°; C8-O9-C10-O11 -2°", "delta_e_ev": 0.001}
{"conformer": "3", "shape": "C1-P2-N4-C5 -35°; P2-N4-C5-C6 -163°; N4-C5-C6-C7 98°; C7-C8-O9-C10 52°; C8-O9-C10-O11 0°", "delta_e_ev": 0.016}
{"conformer": "4", "shape": "C1-P2-N4-C5 150°; P2-N4-C5-C6 -141°; N4-C5-C6-C7 -106°; C7-C8-O9-C10 -129°; C8-O9-C10-O11 -1°", "delta_e_ev": 0.018}
{"conformer": "5", "shape": "C1-P2-N4-C5 159°; P2-N4-C5-C6 -145°; N4-C5-C6-C7 -105°; C7-C8-O9-C10 -52°; C8-O9-C10-O11 1°", "delta_e_ev": 0.040}

CP(C)NCc1nnncc1C(=O)O:

{"conformer": "1", "shape": "C1-P2-N4-C5 67°; P2-N4-C5-C6 -176°; N4-C5-C6-N7 -113°; C10-C11-C12-O13 -27°; C11-C12-O14-H25 -3°", "delta_e_ev": 0.000}
{"conformer": "2", "shape": "C1-P2-N4-C5 -84°; P2-N4-C5-C6 -174°; N4-C5-C6-N7 -114°; C10-C11-C12-O13 -27°; C11-C12-O14-H25 -1°", "delta_e_ev": 0.004}
{"conformer": "3", "shape": "C1-P2-N4-C5 -27°; P2-N4-C5-C6 -72°; N4-C5-C6-N7 117°; C10-C11-C12-O13 28°; C11-C12-O14-H25 1°", "delta_e_ev": 0.016}
{"conformer": "4", "shape": "C1-P2-N4-C5 65°; P2-N4-C5-C6 88°; N4-C5-C6-N7 20°; C10-C11-C12-O13 172°; C11-C12-O14-H25 179°", "delta_e_ev": 0.060}
{"conformer": "5", "shape": "C1-P2-N4-C5 -95°; P2-N4-C5-C6 89°; N4-C5-C6-N7 22°; C10-C11-C12-O13 166°; C11-C12-O14-H25 179°", "delta_e_ev": 0.063}

CP(C)NN[C@@]1(C(=O)Nc2nnno2)C[C@@]1(F)[Si](C)(C)CB(O)O:

{"conformer": "1", "shape": "C1-P2-N4-N5 171°; P2-N4-N5-C6 -157°; N4-N5-C6-C7 -77°; N5-C6-C7-O8 10°; C6-C7-N9-C10 -176°", "delta_e_ev": 0.000}
{"conformer": "2", "shape": "C1-P2-N4-N5 -176°; P2-N4-N5-C6 154°; N4-N5-C6-C7 61°; N5-C6-C7-O8 14°; C6-C7-N9-C10 -176°", "delta_e_ev": 0.046}
{"conformer": "3", "shape": "C1-P2-N4-N5 100°; P2-N4-N5-C6 -155°; N4-N5-C6-C7 -71°; N5-C6-C7-O8 5°; C6-C7-N9-C10 -176°", "delta_e_ev": 0.211}
{"conformer": "4", "shape": "C1-P2-N4-N5 179°; P2-N4-N5-C6 142°; N4-N5-C6-C7 54°; N5-C6-C7-O8 120°; C6-C7-N9-C10 178°", "delta_e_ev": 0.227}
{"conformer": "5", "shape": "C1-P2-N4-N5 35°; P2-N4-N5-C6 171°; N4-N5-C6-C7 -58°; N5-C6-C7-O8 180°; C6-C7-N9-C10 -178°", "delta_e_ev": 0.261}